Conformers (computed, isolated molecules, atoms numbered as in the SMILES, hydrogens last, from a machine-learned potential, ±0.1 kcal/mol)

NC[C@H](O)S

conformer	shape	ΔE (kcal/mol)
1	H6-N1-C2-C3 -162°; N1-C2-C3-O4 49°; C2-C3-O4-H11 -38°; C2-C3-S5-H12 170°; hydrogen bond O4-H···N1 2.12 Å	0.00
2	H6-N1-C2-C3 -68°; N1-C2-C3-O4 63°; C2-C3-O4-H11 -160°; C2-C3-S5-H12 43°	0.53
3	H6-N1-C2-C3 53°; N1-C2-C3-O4 -57°; C2-C3-O4-H11 -172°; C2-C3-S5-H12 55°	1.24
4	H6-N1-C2-C3 69°; N1-C2-C3-O4 62°; C2-C3-O4-H11 -171°; C2-C3-S5-H12 61°	1.41
5	H6-N1-C2-C3 -68°; N1-C2-C3-O4 -172°; C2-C3-O4-H11 -172°; C2-C3-S5-H12 61°	1.55

NCC[C@H](O)C(N)=O

conformer	shape	ΔE (kcal/mol)
1	H9-N1-C2-C3 169°; N1-C2-C3-C4 -64°; C2-C3-C4-O5 62°; C3-C4-O5-H16 -33°; C3-C4-C6-N7 131°; hydrogen bond O5-H···N1 1.89 Å	0.00
2	H9-N1-C2-C3 74°; N1-C2-C3-C4 64°; C2-C3-C4-O5 -65°; C3-C4-O5-H16 38°; C3-C4-C6-N7 118°; hydrogen bond O5-H···N1 1.91 Å	0.09
3	H9-N1-C2-C3 169°; N1-C2-C3-C4 -74°; C2-C3-C4-O5 -144°; C3-C4-O5-H16 -130°; C3-C4-C6-N7 -57°; hydrogen bond O5-H···O8 1.91 Å; hydrogen bond N7-H···N1 1.95 Å	1.95

NCC[C@H](O)OC(F)(F)F

conformer	shape	ΔE (kcal/mol)
1	H11-N1-C2-C3 -75°; N1-C2-C3-C4 -64°; C2-C3-C4-O5 61°; C3-C4-O5-H18 -35°; C3-C4-O6-C7 -150°; hydrogen bond O5-H···N1 1.89 Å	0.00
2	H11-N1-C2-C3 73°; N1-C2-C3-C4 73°; C2-C3-C4-O5 -42°; C3-C4-O5-H18 -6°; C3-C4-O6-C7 -147°; hydrogen bond O5-H···N1 1.89 Å	2.21
3	H11-N1-C2-C3 160°; N1-C2-C3-C4 57°; C2-C3-C4-O5 178°; C3-C4-O5-H18 171°; C3-C4-O6-C7 -150°	3.46
4	H11-N1-C2-C3 178°; N1-C2-C3-C4 -175°; C2-C3-C4-O5 -62°; C3-C4-O5-H18 174°; C3-C4-O6-C7 -151°	4.48
5	H11-N1-C2-C3 -62°; N1-C2-C3-C4 -179°; C2-C3-C4-O5 -64°; C3-C4-O5-H18 173°; C3-C4-O6-C7 -152°	4.51

NCC[C@H](O)c1ccc(C(F)(F)F)cc1

conformer	shape	ΔE (kcal/mol)
1	H16-N1-C2-C3 -171°; N1-C2-C3-C4 65°; C2-C3-C4-O5 -64°; C3-C4-O5-H23 39°; C3-C4-C6-C7 102°; hydrogen bond O5-H···N1 1.92 Å	0.00
2	H16-N1-C2-C3 169°; N1-C2-C3-C4 -64°; C2-C3-C4-O5 64°; C3-C4-O5-H23 -36°; C3-C4-C6-C7 -69°; hydrogen bond O5-H···N1 1.91 Å	0.40
3	H16-N1-C2-C3 65°; N1-C2-C3-C4 58°; C2-C3-C4-O5 -179°; C3-C4-O5-H23 178°; C3-C4-C6-C7 79°	2.72
4	H16-N1-C2-C3 -74°; N1-C2-C3-C4 -66°; C2-C3-C4-O5 -65°; C3-C4-O5-H23 173°; C3-C4-C6-C7 -95°	3.04
5	H16-N1-C2-C3 58°; N1-C2-C3-C4 44°; C2-C3-C4-O5 32°; C3-C4-O5-H23 -58°; C3-C4-C6-C7 -60°; hydrogen bond O5-H···N1 2.04 Å	3.89